Conformers of CC(=O)CC(C(=O)O)C(=O)O, calculated (gas phase, atoms numbered as in the SMILES, hydrogens last, machine-learned potential, ±0.4 kJ/mol)

conformer  shape                                                                                                                                                      relative energy (kJ/mol)
1          C1-C2-C4-C5 -169°; C2-C4-C5-C6 68°; C4-C5-C6-O7 30°; C5-C6-O8-H18 11°; C4-C5-C9-O10 152°; hydrogen bond O8-H···O10 1.73 Å                                  0.0
2          C1-C2-C4-C5 161°; C2-C4-C5-C6 80°; C4-C5-C6-O7 118°; C5-C6-O8-H18 1°; C4-C5-C9-O10 52°; hydrogen bond O8-H···O3 1.70 Å; hydrogen bond O11-H···O7 1.66 Å    1.5
3          C1-C2-C4-C5 128°; C2-C4-C5-C6 70°; C4-C5-C6-O7 164°; C5-C6-O8-H18 -19°; C4-C5-C9-O10 -2°; hydrogen bond O8-H···O3 1.65 Å; hydrogen bond O11-H···O7 1.89 Å  4.2
4          C1-C2-C4-C5 163°; C2-C4-C5-C6 173°; C4-C5-C6-O7 105°; C5-C6-O8-H18 178°; C4-C5-C9-O10 -16°                                                                 5.7
5          C1-C2-C4-C5 177°; C2-C4-C5-C6 172°; C4-C5-C6-O7 -18°; C5-C6-O8-H18 179°; C4-C5-C9-O10 -36°                                                                 6.6